**Computed electron affinities of radicals (isolated molecules, 298.15 K, from a machine-learned potential, ±2 kJ/mol)**

radical	anion	electron affinity (kJ/mol)
[CH2]C(=O)CC=CC=C=O	[CH2-]C(=O)CC=CC=C=O	211
CC(=O)[CH]C=CC=C=O	CC(=O)[CH-]C=CC=C=O	170
[CH2]C(=O)OC=CC=C=O	[CH2-]C(=O)OC=CC=C=O	219